# Deprotonation enthalpies (calculated, gas phase, 298.15 K, from a machine-learned potential, ±0.02 eV)

## O=C(NC[N+](=O)[O-])c1cccc(Cl)c1

ion formed: atom; deprotonation enthalpy (eV)
O=C([N-]C[N+](=O)[O-])c1cccc(Cl)c1: N; 14.489
O=C(N[CH-][N+](=O)[O-])c1cccc(Cl)c1: C; 14.697

## C=CC(CO)CC(C=C)OC

C=CC(C[O-])CC(C=C)OC: O; 16.011

## ON1C=CC=CC1

[O-]N1C=CC=CC1: O; 15.421